Geometry (computed, isolated molecules, Å, at the energy minimum)

**C=C[C@H]1CC[C@@](C(=O)O)(N(C)C)NC1, C10H18N2O2**

32
C10H18N2O2
C -0.6648 4.3194 0.0799
C -0.1474 3.1646 -0.3368
C -0.5353 1.8185 0.1835
C -1.0522 0.9184 -0.9377
C -1.3853 -0.4776 -0.4156
C -0.2744 -1.1326 0.4384
C -1.0210 -2.1593 1.3258
O -1.5023 -1.8773 2.3901
O -1.1422 -3.3599 0.7651
N 0.6604 -1.9241 -0.3837
C 1.8203 -2.3687 0.3877
C 1.0958 -1.3667 -1.6561
N 0.3745 -0.2098 1.3491
C 0.6587 1.1250 0.8430
H -0.3411 5.2638 -0.3327
H -1.4292 4.3461 0.8457
H 0.6178 3.1748 -1.1087
H -1.3209 1.9395 0.9368
H -1.9487 1.3534 -1.3816
H -0.2973 0.8809 -1.7252
H -2.2563 -0.3851 0.2370
H -1.6695 -1.1492 -1.2270
H -0.5653 -3.3014 -0.0282
H 1.4985 -2.8052 1.3311
H 2.5057 -1.5490 0.6155
H 2.3448 -3.1295 -0.1885
H 1.7196 -0.4726 -1.5456
H 1.6888 -2.1242 -2.1665
H 0.2453 -1.1297 -2.2876
H -0.1780 -0.1710 2.1969
H 1.4765 1.0668 0.1180
H 1.0245 1.7216 1.6781

Rotational constants (GHz): 1.201, 0.456, 0.407

**CC#CCC(=O)O[C@H](C)CS, C8H12O2S**

23
C8H12O2S
C 3.2070 2.3258 0.4045
C 1.8455 2.0329 0.8436
C 0.7239 1.7869 1.2105
C -0.6424 1.4874 1.6327
C -1.3918 0.6376 0.6254
O -2.4959 0.8819 0.2166
O -0.6647 -0.4280 0.2685
C -1.2025 -1.2603 -0.7814
C -2.1071 -2.3135 -0.1793
C 0.0055 -1.8563 -1.4724
S 1.0755 -0.6185 -2.2485
H 3.2242 3.1978 -0.2463
H 3.6235 1.4825 -0.1442
H 3.8501 2.5246 1.2594
H -0.6269 0.9422 2.5786
H -1.2187 2.3975 1.7786
H -1.7553 -0.6194 -1.4662
H -1.5524 -2.9295 0.5277
H -2.5062 -2.9555 -0.9638
H -2.9403 -1.8411 0.3360
H 0.5788 -2.4564 -0.7670
H -0.3270 -2.5071 -2.2802
H 1.2972 0.0886 -1.1326

Rotational constants (GHz): 1.043, 0.707, 0.463

**C[S@](=O)c1ccc(C(N)=O)o1, C6H7NO3S**

18
C6H7NO3S
C -2.7317 -0.0409 -0.8896
S -1.4661 -0.4288 -2.1066
O -1.3824 -1.9022 -2.1622
C -0.1082 0.1849 -1.1589
C 0.8508 1.0913 -1.4919
C 1.7221 1.1770 -0.3658
C 1.2314 0.3075 0.5555
C 1.7289 -0.0577 1.8979
N 1.0367 -1.0459 2.5162
O 2.6823 0.5185 2.3840
O 0.1072 -0.3089 0.0889
H -2.7626 1.0353 -0.7317
H -2.5030 -0.5699 0.0320
H -3.6714 -0.3939 -1.3065
H 0.9193 1.6199 -2.4260
H 2.6000 1.7841 -0.2402
H 1.3988 -1.3911 3.3856
H 0.3480 -1.5791 2.0191

Rotational constants (GHz): 2.132, 0.556, 0.489

**C#CC/C(=N/O)c1ccco1, C8H7NO2**

18
C8H7NO2
C 0.2138 3.2810 0.6132
C -0.2941 2.4675 -0.1154
C -0.9008 1.4807 -1.0089
C -0.0968 0.2060 -1.0901
N 0.4701 0.0015 -2.2245
O 1.2048 -1.1872 -2.2439
C -0.0338 -0.6530 0.0755
C 0.6364 -1.7952 0.4150
C 0.2408 -2.1111 1.7474
C -0.6392 -1.1476 2.1192
O -0.8224 -0.2537 1.1217
H 0.6584 3.9981 1.2570
H -0.9683 1.8870 -2.0162
H -1.9093 1.2550 -0.6616
H 1.5472 -1.1935 -3.1405
H 1.3227 -2.3278 -0.2131
H 0.5663 -2.9426 2.3459
H -1.1960 -0.9651 3.0194

Rotational constants (GHz): 1.374, 1.077, 0.668

**COCCN(C)C(=O)C[Si](C)(C)C, C9H21NO2Si**

34
C9H21NO2Si
C 1.5810 -2.4428 2.0851
O 1.8868 -1.9382 0.8059
C 1.1206 -2.5760 -0.1977
C 1.3814 -1.8846 -1.5173
N 0.9676 -0.4911 -1.4959
C 2.0063 0.4877 -1.2449
C -0.3626 -0.2387 -1.6406
O -1.1550 -1.1632 -1.8071
C -0.8625 1.1742 -1.5222
Si -1.4039 1.5502 0.2536
C 0.0315 1.3160 1.4277
C -1.9934 3.3216 0.3099
C -2.7846 0.3839 0.7019
H 0.5284 -2.2731 2.3324
H 1.7847 -3.5161 2.1459
H 2.2073 -1.9189 2.8016
H 0.0543 -2.5130 0.0393
H 1.3975 -3.6350 -0.2697
H 2.4470 -1.9136 -1.7441
H 0.8342 -2.4061 -2.3001
H 2.6892 0.5483 -2.0951
H 1.5807 1.4680 -1.0723
H 2.5699 0.2000 -0.3590
H -1.7578 1.2308 -2.1422
H -0.1583 1.9247 -1.8779
H 0.4838 0.3281 1.3170
H 0.8134 2.0600 1.2662
H -0.3096 1.4173 2.4599
H -2.3321 3.5872 1.3125
H -2.8277 3.4798 -0.3751
H -1.1974 4.0149 0.0340
H -2.4693 -0.6521 0.5752
H -3.6504 0.5399 0.0572
H -3.1008 0.5301 1.7360

Rotational constants (GHz): 0.951, 0.450, 0.403

**OCC[C@H]1CC[C@H]1C(F)(F)F, C7H11F3O**

22
C7H11F3O
O -1.6420 1.9703 -1.7265
C -0.4276 2.2097 -1.0233
C -0.3942 1.2941 0.1812
C -0.4121 -0.1628 -0.2357
C 0.8016 -0.7413 -1.0009
C 0.6298 -2.0578 -0.2104
C -0.2665 -1.3087 0.8046
C 0.4563 -0.9654 2.0726
F -0.2494 -0.1240 2.8410
F 1.6509 -0.3884 1.8584
F 0.6889 -2.0629 2.8078
H -1.6729 2.5526 -2.4862
H 0.4333 2.0072 -1.6693
H -0.3713 3.2513 -0.6975
H 0.5069 1.5176 0.7546
H -1.2520 1.5159 0.8184
H -1.3207 -0.3539 -0.8056
H 0.7216 -0.7974 -2.0836
H 1.7252 -0.2300 -0.7330
H 0.0559 -2.7993 -0.7604
H 1.5269 -2.5253 0.1877
H -1.1886 -1.8014 1.1064

Rotational constants (GHz): 1.967, 0.677, 0.589